# Bond strengths of NC(CC=O)c1ccc(F)cc1, calculated (gas phase, 298.15 K, machine-learned potential, ±0.5 kcal/mol)

bond: radicals formed; bond dissociation enthalpy (kcal/mol)
- C-C: N[CH]c1ccc(F)cc1 + [CH2]C=O; 66.4
- C-N: [NH2] + O=CC[CH]c1ccc(F)cc1; 76.9
- C-H: N[C](CC=O)c1ccc(F)cc1 + [H]; 83.1
- C-C: [CH2]C(N)c1ccc(F)cc1 + [CH]=O; 85.5
- C-H: NC(C[C]=O)c1ccc(F)cc1 + [H]; 89.6
- C-H: NC([CH]C=O)c1ccc(F)cc1 + [H]; 93.8
- C-C: N[CH]CC=O + Fc1cc[c]cc1; 96.7
- N-H: [NH]C(CC=O)c1ccc(F)cc1 + [H]; 102.9
- C-H: NC(CC=O)c1[c]cc(F)cc1 + [H]; 112.9
- C-H: NC(CC=O)c1c[c]c(F)cc1 + [H]; 115.2
- C-F: NC(CC=O)c1cc[c]cc1 + [F]; 126.6